Relaxed molecules: computed positions (Å); atoms in the order of the SMILES, hydrogens last

CC(=O)c1ccc([Si](C)(C)C)cc1:

Bonds of each atom but hydrogen, with their lengths:
C1: C2 1.507, H14 1.090, H15 1.085, H16 1.090
C2: C1 1.507, O3 1.215, C4 1.496
O3: C2 1.215
C4: C2 1.496, C5 1.395, C13 1.395
C5: C4 1.395, C6 1.388, H17 1.081
C6: C5 1.388, C7 1.402, H18 1.083
C7: C6 1.402, Si8 1.877, C12 1.401
Si8: C7 1.877, C9 1.866, C10 1.867, C11 1.868
C9: Si8 1.866, H19 1.091, H20 1.091, H21 1.091
C10: Si8 1.867, H22 1.090, H23 1.091, H24 1.091
C11: Si8 1.868, H25 1.091, H26 1.091, H27 1.091
C12: C7 1.401, C13 1.389, H28 1.083
C13: C4 1.395, C12 1.389, H29 1.081

Angles: C1–C2–O3 121°, C1–C2–C4 119°, O3–C2–C4 121°, C2–C4–C5 119°, C2–C4–C13 122°, C5–C4–C13 119°, C4–C5–C6 120°, C5–C6–C7 121°, C6–C7–Si8 122°, C6–C7–C12 117°, Si8–C7–C12 120°, C7–Si8–C9 109°, C7–Si8–C10 109°, C7–Si8–C11 109°, C9–Si8–C10 110°, C9–Si8–C11 110°, C10–Si8–C11 110°, C7–C12–C13 121°, C4–C13–C12 120°

atom x y z
C1 1.856 -3.027 -3.231
C2 1.796 -3.037 -1.725
O3 2.283 -3.949 -1.087
C4 1.121 -1.898 -1.029
C5 1.066 -1.905 0.365
C6 0.448 -0.865 1.045
C7 -0.134 0.212 0.362
Si8 -0.978 1.629 1.259
C9 -0.892 1.333 3.099
C10 -2.758 1.713 0.701
C11 -0.107 3.221 0.817
C12 -0.068 0.202 -1.037
C13 0.549 -0.834 -1.727
H14 0.853 -2.991 -3.655
H15 2.364 -3.925 -3.566
H16 2.394 -2.147 -3.584
H17 1.513 -2.736 0.893
H18 0.418 -0.894 2.127
H19 -1.395 0.407 3.380
H20 -1.376 2.150 3.636
H21 0.141 1.277 3.446
H22 -3.284 0.788 0.938
H23 -3.284 2.534 1.190
H24 -2.826 1.868 -0.377
H25 -0.571 4.073 1.316
H26 -0.146 3.403 -0.258
H27 0.943 3.187 1.110
H28 -0.505 1.016 -1.603
H29 0.582 -0.808 -2.807

CC(=O)CC[C@H](N)CC(=O)O:

Bonds of each atom but hydrogen, with their lengths:
C1: C2 1.501, H12 1.092, H13 1.089, H14 1.085
C2: C1 1.501, O3 1.215, C4 1.514
O3: C2 1.215
C4: C2 1.514, C5 1.525, H15 1.091, H16 1.095
C5: C4 1.525, C6 1.531, H17 1.092, H18 1.091
C6: C5 1.531, N7 1.475, C8 1.534, H19 1.095
N7: C6 1.475, H20 1.013, H21 1.010
C8: C6 1.534, C9 1.521, H22 1.087, H23 1.093
C9: C8 1.521, O10 1.203, O11 1.337
O10: C9 1.203
O11: C9 1.337, H24 0.996

Angles: C1–C2–O3 122°, C1–C2–C4 116°, O3–C2–C4 122°, C2–C4–C5 115°, C4–C5–C6 118°, C5–C6–N7 112°, C5–C6–C8 114°, N7–C6–C8 109°, C6–C8–C9 116°, C8–C9–O10 123°, C8–C9–O11 116°, O10–C9–O11 122°

C6 [C@H]: H19, N7, C8 anticlockwise seen from C5

atom x y z
C1 -2.757 0.968 0.173
C2 -1.751 -0.019 0.690
O3 -1.526 -0.154 1.876
C4 -1.047 -0.859 -0.354
C5 0.221 -1.560 0.121
C6 1.477 -0.712 0.338
N7 1.301 0.270 1.424
C8 1.952 0.019 -0.924
C9 1.056 1.139 -1.429
O10 0.840 1.320 -2.599
O11 0.533 1.930 -0.487
H12 -2.211 1.770 -0.328
H13 -3.405 0.503 -0.569
H14 -3.342 1.372 0.992
H15 -0.891 -0.262 -1.254
H16 -1.777 -1.621 -0.646
H17 0.000 -2.082 1.054
H18 0.482 -2.323 -0.614
H19 2.266 -1.424 0.600
H20 0.612 -0.048 2.095
H21 2.174 0.434 1.905
H22 2.090 -0.681 -1.744
H23 2.924 0.472 -0.715
H24 0.780 1.544 0.397

CC(=O)C[C@H](Br)CC[SiH3]:

Bonds of each atom but hydrogen, with their lengths:
C1: C2 1.506, H10 1.090, H11 1.085, H12 1.090
C2: C1 1.506, O3 1.211, C4 1.518
O3: C2 1.211
C4: C2 1.518, C5 1.514, H13 1.092, H14 1.094
C5: C4 1.514, Br6 1.962, C7 1.519, H15 1.087
Br6: C5 1.962
C7: C5 1.519, C8 1.525, H16 1.094, H17 1.094
C8: C7 1.525, Si9 1.869, H18 1.093, H19 1.094
Si9: C8 1.869, H20 1.479, H21 1.479, H22 1.477

Angles: C1–C2–O3 122°, C1–C2–C4 116°, O3–C2–C4 122°, C2–C4–C5 113°, C4–C5–Br6 108°, C4–C5–C7 113°, Br6–C5–C7 110°, C5–C7–C8 114°, C7–C8–Si9 113°

C5 [C@H]: H15, Br6, C7 anticlockwise seen from C4

atom x y z
C1 2.667 0.532 -2.345
C2 1.288 0.170 -1.860
O3 0.812 -0.930 -2.030
C4 0.521 1.277 -1.159
C5 -0.748 0.782 -0.497
Br6 -1.837 2.346 -0.030
C7 -0.488 -0.053 0.745
C8 -1.736 -0.702 1.335
Si9 -1.371 -1.742 2.845
H10 2.640 1.461 -2.914
H11 3.068 -0.272 -2.954
H12 3.317 0.698 -1.486
H13 1.171 1.769 -0.432
H14 0.290 2.032 -1.916
H15 -1.356 0.230 -1.209
H16 0.222 -0.832 0.451
H17 0.008 0.576 1.490
H18 -2.213 -1.334 0.581
H19 -2.465 0.067 1.606
H20 -0.441 -2.838 2.498
H21 -0.734 -0.911 3.889
H22 -2.612 -2.326 3.392

C=CCCN(C=O)C[S@](C)=O:

Bonds of each atom but hydrogen, with their lengths:
C1: C2 1.331, H12 1.083, H13 1.080
C2: C1 1.331, C3 1.496, H14 1.086
C3: C2 1.496, C4 1.530, H15 1.092, H16 1.091
C4: C3 1.530, N5 1.457, H17 1.090, H18 1.089
N5: C4 1.457, C6 1.359, C8 1.433
C6: N5 1.359, O7 1.215, H19 1.099
O7: C6 1.215
C8: N5 1.433, S9 1.827, H20 1.089, H21 1.090
S9: C8 1.827, C10 1.790, O11 1.486
C10: S9 1.790, H22 1.088, H23 1.089, H24 1.087
O11: S9 1.486

Angles: C1–C2–C3 124°, C2–C3–C4 112°, C3–C4–N5 113°, C4–N5–C6 122°, C4–N5–C8 119°, C6–N5–C8 119°, N5–C6–O7 125°, N5–C8–S9 114°, C8–S9–C10 97°, C8–S9–O11 107°, C10–S9–O11 107°

atom x y z
C1 -0.031 3.275 -0.325
C2 0.889 2.593 0.354
C3 1.630 1.410 -0.183
C4 1.198 0.105 0.489
N5 -0.184 -0.250 0.193
C6 -1.198 0.065 1.042
O7 -2.374 -0.157 0.830
C8 -0.510 -0.799 -1.090
S9 -0.227 -2.599 -1.230
C10 -1.273 -3.097 0.134
O11 1.174 -2.846 -0.802
H12 -0.275 3.017 -1.348
H13 -0.557 4.109 0.116
H14 1.106 2.876 1.380
H15 2.703 1.528 -0.017
H16 1.482 1.338 -1.262
H17 1.287 0.196 1.572
H18 1.829 -0.725 0.175
H19 -0.837 0.539 1.965
H20 -1.560 -0.614 -1.312
H21 0.123 -0.368 -1.865
H22 -0.870 -2.669 1.049
H23 -2.291 -2.751 -0.037
H24 -1.230 -4.182 0.172

O=C(/C=C/Cc1ccccc1)CS:

Bonds of each atom but hydrogen, with their lengths:
O1: C2 1.216
C2: O1 1.216, C3 1.476, C12 1.514
C3: C2 1.476, C4 1.337, H14 1.084
C4: C3 1.337, C5 1.495, H15 1.084
C5: C4 1.495, C6 1.512, H16 1.093, H17 1.093
C6: C5 1.512, C7 1.394, C11 1.393
C7: C6 1.394, C8 1.392, H18 1.083
C8: C7 1.392, C9 1.390, H19 1.080
C9: C8 1.390, C10 1.390, H20 1.080
C10: C9 1.390, C11 1.390, H21 1.081
C11: C6 1.393, C10 1.390, H22 1.083
C12: C2 1.514, S13 1.817, H23 1.087, H24 1.085
S13: C12 1.817, H25 1.338

Angles: O1–C2–C3 120°, O1–C2–C12 119°, C3–C2–C12 120°, C2–C3–C4 125°, C3–C4–C5 124°, C4–C5–C6 112°, C5–C6–C7 121°, C5–C6–C11 120°, C7–C6–C11 119°, C6–C7–C8 121°, C7–C8–C9 120°, C8–C9–C10 120°, C9–C10–C11 120°, C6–C11–C10 121°, C2–C12–S13 111°

C3=C4 E: C2 and C5 on opposite sides

atom x y z
O1 -2.215 -1.951 3.289
C2 -1.436 -1.141 2.824
C3 -0.553 -1.514 1.702
C4 0.346 -0.705 1.132
C5 1.213 -1.094 -0.022
C6 1.026 -0.186 -1.217
C7 -0.238 0.289 -1.564
C8 -0.406 1.103 -2.680
C9 0.689 1.450 -3.463
C10 1.953 0.982 -3.123
C11 2.118 0.172 -2.005
C12 -1.405 0.266 3.382
S13 -2.361 1.395 2.327
H14 -0.691 -2.528 1.346
H15 0.456 0.315 1.482
H16 2.261 -1.053 0.285
H17 1.002 -2.130 -0.299
H18 -1.095 0.030 -0.954
H19 -1.391 1.466 -2.934
H20 0.560 2.084 -4.328
H21 2.811 1.250 -3.723
H22 3.105 -0.186 -1.741
H23 -0.399 0.677 3.416
H24 -1.821 0.249 4.384
H25 -3.528 0.758 2.479

C[Si](C)(C)O/C=C/OC(F)(F)F:

Bonds of each atom but hydrogen, with their lengths:
C1: Si2 1.859, H13 1.090, H14 1.092, H15 1.091
Si2: C1 1.859, C3 1.849, C4 1.858, O5 1.669
C3: Si2 1.849, H16 1.091, H17 1.089, H18 1.091
C4: Si2 1.858, H19 1.092, H20 1.091, H21 1.091
O5: Si2 1.669, C6 1.350
C6: O5 1.350, C7 1.329, H22 1.085
C7: C6 1.329, O8 1.396, H23 1.079
O8: C7 1.396, C9 1.344
C9: O8 1.344, F10 1.320, F11 1.333, F12 1.336
F10: C9 1.320
F11: C9 1.333
F12: C9 1.336

Angles: C1–Si2–C3 112°, C1–Si2–C4 110°, C1–Si2–O5 109°, C3–Si2–C4 112°, C3–Si2–O5 105°, C4–Si2–O5 109°, Si2–O5–C6 123°, O5–C6–C7 122°, C6–C7–O8 118°, C7–O8–C9 115°, O8–C9–F10 108°, O8–C9–F11 113°, O8–C9–F12 112°, F10–C9–F11 109°, F10–C9–F12 108°, F11–C9–F12 107°

C6=C7 E: O5 and O8 on opposite sides

atom x y z
C1 0.948 -2.046 1.049
Si2 0.171 -0.435 1.557
C3 -1.079 -0.662 2.901
C4 1.482 0.795 2.026
O5 -0.702 0.173 0.271
C6 -0.148 0.486 -0.920
C7 -0.835 1.124 -1.862
O8 -0.160 1.488 -3.029
C9 -0.692 1.010 -4.167
F10 0.024 1.472 -5.175
F11 -0.683 -0.322 -4.217
F12 -1.959 1.397 -4.337
H13 0.189 -2.776 0.766
H14 1.623 -1.918 0.200
H15 1.532 -2.467 1.869
H16 -0.604 -1.031 3.811
H17 -1.574 0.279 3.138
H18 -1.844 -1.381 2.606
H19 2.181 0.971 1.206
H20 1.041 1.754 2.301
H21 2.061 0.435 2.878
H22 0.887 0.214 -1.098
H23 -1.863 1.440 -1.775